## Calculated tautomeric equilibria (isolated molecules, 298.15 K, ±0.2 to 0.6 kcal/mol)

| tautomer A | tautomer B | ΔH (A to B) (kcal/mol) | ΔG (A to B) (kcal/mol) | B at equilibrium (%) |
| --- | --- | --- | --- | --- |
| CC(=O)CCOC(=S)CCC(=O)O | C=C(O)CCOC(=S)CCC(=O)O | 12.8 | 13.1 | <1 |
| CC(=O)CCOC(=S)CCC(=O)O | CC(O)=CCOC(=S)CC=C(O)O | 29.6 | 31.0 | <1 |
| CC(=O)CCOC(=S)CCC(=O)O | CC(O)=CCOC(S)=CC=C(O)O | 40.6 | 41.9 | <1 |
| CC(=O)CCOC(=S)CCC(=O)O | CC(=O)CCOC(=S)CC=C(O)O | 21.6 | 22.3 | <1 |
| COC1CCC(=O)C(C#N)C1 | COC1CCC(O)=C(C#N)C1 | 1.5 | 1.6 | 6 |
| COC1CCC(=O)C(C#N)C1 | COC1CC=C(O)C(C#N)C1 | 9.2 | 9.2 | <1 |
| C=CCN(C)C(=O)CS(C)(=O)=O | C=CCN(C)C(O)=CS(C)(=O)=O | 13.4 | 14.0 | <1 |
| CSc1cccc(C(=O)CC(C)=O)c1 | C=C(O)CC(=O)c1cccc(SC)c1 | 11.4 | 12.2 | <1 |
| CSc1cccc(C(=O)CC(C)=O)c1 | CSc1cccc(C(O)=CC(C)=O)c1 | -2.6 | -2.3 | 98 |
| CSc1cccc(C(=O)CC(C)=O)c1 | C=C(O)C=C(O)c1cccc(SC)c1 | 16.2 | 16.8 | <1 |
| CSc1cccc(C(=O)CC(C)=O)c1 | CSc1cccc(C(=O)C=C(C)O)c1 | -3.0 | -2.3 | 98 |
| CC(=O)N(C)COC(F)(F)F | C=C(O)N(C)COC(F)(F)F | 22.0 | 23.1 | <1 |
| N=CCCF | NC=CCF | 1.3 | 1.2 | 12 |